Conformers (calculated, isolated molecules, atoms numbered as in the SMILES, hydrogens last, machine-learned potential, ±0.1 kcal/mol)

O=C[C@@H]1CCN(F)C(=O)C1

| conformer | shape | relative energy (kcal/mol) |
| --- | --- | --- |
| 1 | O1-C2-C3-C4 -1° | 0.00 |
| 2 | O1-C2-C3-C4 -8° | 0.16 |
| 3 | O1-C2-C3-C4 113° | 0.79 |
| 4 | O1-C2-C3-C4 -110° | 0.83 |

O=CN1CC[C@@H](O)CC1=O

| conformer | shape | relative energy (kcal/mol) |
| --- | --- | --- |
| 1 | O1-C2-N3-C4 2°; C5-C6-O7-H17 179° | 0.00 |
| 2 | O1-C2-N3-C4 -1°; C5-C6-O7-H17 -178° | 0.58 |
| 3 | O1-C2-N3-C4 1°; C5-C6-O7-H17 178° | 1.87 |
| 4 | O1-C2-N3-C4 -2°; C5-C6-O7-H17 -179° | 2.03 |
| 5 | O1-C2-N3-C4 2°; C5-C6-O7-H17 61° | 2.91 |

O=CN1CC[C@@H](S)CC1=O

| conformer | shape | relative energy (kcal/mol) |
| --- | --- | --- |
| 1 | O1-C2-N3-C4 -1°; C5-C6-S7-H17 62° | 0.00 |
| 2 | O1-C2-N3-C4 -1°; C5-C6-S7-H17 177° | 0.16 |
| 3 | O1-C2-N3-C4 1°; C5-C6-S7-H17 72° | 0.42 |
| 4 | O1-C2-N3-C4 2°; C5-C6-S7-H17 179° | 0.46 |
| 5 | O1-C2-N3-C4 0°; C5-C6-S7-H17 -174° | 1.95 |